Electron affinities of radicals (computed, isolated molecules, 298.15 K, ±1.9 kJ/mol):

radical: anion, electron affinity (kJ/mol)
CC[N]CCN: CC[N-]CCN, 94
CCNCC[NH]: CCNCC[NH-], 96
N[CH]C#[N+][O-]: N[CH-]C#[N+][O-], 118
[NH]CC#[N+][O-]: [NH-]CC#[N+][O-], 164
[CH2]C(=O)OCNC(=O)c1cccc(OC(C)=O)c1: [CH2-]C(=O)OCNC(=O)c1cccc(OC(C)=O)c1, 224
[CH2]C(=O)Oc1cccc(C(=O)NCOC(C)=O)c1: [CH2-]C(=O)Oc1cccc(C(=O)NCOC(C)=O)c1, 232
CC[N]C(=O)NC=O: CC[N-]C(=O)NC=O, 311
CC(=O)OC[N]C(=O)c1cccc(OC(C)=O)c1: CC(=O)OC[N-]C(=O)c1cccc(OC(C)=O)c1, 327
CCNC(=O)[N]C=O: CCNC(=O)[N-]C=O, 354